Conformers of NC(=O)[C@@H]1CNC[C@@H]2NCC[C@H]21 (computed, gas phase, atoms numbered as in the SMILES, hydrogens last, machine-learned potential, ±0.4 kJ/mol):

conformer	shape	ΔE (kJ/mol)
1	H13-N1-C2-O3 179°; N1-C2-C4-C5 -113°; C2 on C4 equatorial; N9 on C8 equatorial; C11 on C12 equatorial	0.0
2	H13-N1-C2-O3 179°; N1-C2-C4-C5 -122°; C2 on C4 equatorial; N9 on C8 equatorial; C11 on C12 equatorial	0.0
3	H13-N1-C2-O3 4°; N1-C2-C4-C5 -114°; C2 on C4 equatorial; N9 on C8 equatorial; C11 on C12 equatorial	1.7
4	H13-N1-C2-O3 -6°; N1-C2-C4-C5 100°; C2 on C4 equatorial; N9 on C8 equatorial; C11 on C12 equatorial	7.1